**Geometry, computed (gas phase, Å, at the energy minimum)**

**COC(=O)c1cncc(C#N)c1, C8H6N2O2**

18
COC(=O)c1cncc(C#N)c1
H 2.8857 -2.6056 0.4646
H -1.4938 -0.9208 -1.2054
H 3.3210 -1.8243 2.0117
C 0.6985 -1.1691 0.2866
C -0.0338 0.0928 -0.0063
N -0.2772 2.4714 0.2386
C -1.1641 0.0284 -0.8090
N -3.9676 1.2447 -2.5574
H 1.2454 1.4020 1.1194
C 2.5074 -2.1518 1.3761
O 1.7656 -0.9640 1.0644
C -1.3590 2.4055 -0.5320
H -1.8737 3.3358 -0.7320
C -1.8416 1.2116 -1.0775
H 1.8721 -2.8638 1.8950
O 0.3630 -2.2478 -0.1319
C 0.3687 1.3308 0.4924
C -3.0167 1.2244 -1.8973

Rotational constants (GHz): 2.274, 0.525, 0.428

**COC(=O)c1cncc(C(=O)OC)c1, C9H9NO4**

23
COC(=O)c1cncc(C(=O)OC)c1
C -0.9502 1.2722 -2.2108
C 0.0515 0.1332 -0.1922
H 0.0972 1.8014 -4.5514
C 1.0192 -0.9904 1.7867
C 1.7784 -2.0971 3.6910
H 2.2856 -1.2171 4.0769
O 0.3160 1.5998 -2.4973
H 1.0511 0.4319 -0.4700
H -3.1823 0.3231 -1.1308
C -1.0522 0.4777 -0.9591
H 1.3448 -2.6767 4.4971
H 2.4835 -2.6946 3.1202
C -0.1574 -0.6151 0.9599
C 0.4703 2.3637 -3.6999
N -2.5286 -0.6572 0.5637
O 2.1542 -0.6846 1.5194
H -0.0758 3.2997 -3.6224
H -1.6447 -1.5666 2.1851
O -1.8950 1.5851 -2.8911
H 1.5345 2.5444 -3.7927
C -1.4594 -0.9842 1.2938
C -2.3159 0.0598 -0.5393
O 0.6751 -1.7086 2.8632

Rotational constants (GHz): 1.470, 0.359, 0.290

**COC(=O)c1cncc(C(C)=O)c1, C9H9NO3**

22
COC(=O)c1cncc(C(C)=O)c1
H -1.4408 3.2913 -2.6926
H -2.8437 0.1150 -0.0198
H -1.4063 4.1117 -1.1229
H -2.9710 3.6188 -1.8306
C -0.7071 0.2965 -0.1430
H 1.4222 0.1743 -0.1086
O 1.6405 -3.3813 1.7180
C 0.5009 -0.3222 0.1610
C -0.6759 1.6139 -0.8284
H -0.8056 -3.0724 1.5980
H 3.8388 -2.3409 1.1750
O 0.3402 2.1834 -1.1423
N -1.9335 -1.5321 0.8191
C 0.4776 -1.5540 0.7982
C 1.7184 -2.3026 1.1679
C -1.9229 3.3672 -1.7221
H 3.1369 -1.5182 -0.2370
O -1.9020 2.0968 -1.0589
H 3.1466 -0.7090 1.3239
C 3.0484 -1.6794 0.8374
C -0.7691 -2.1119 1.1025
C -1.8924 -0.3451 0.2052

Rotational constants (GHz): 1.814, 0.436, 0.353